Conformers (computed, isolated molecules, atoms numbered as in the SMILES, hydrogens last, ±0.1 kcal/mol):

**CS(=O)(=O)c1ccccc1S**

conformer,shape,energy above the lowest (kcal/mol)
1,C1-S2-C5-C6 -109°; C9-C10-S11-H19 -154°,0.00
2,C1-S2-C5-C6 -106°; C9-C10-S11-H19 19°,1.46

**CSc1ccccc1C(C)=O**

conformer,shape,energy above the lowest (kcal/mol)
1,C1-S2-C3-C4 -117°; C7-C8-C9-C10 -133°,0.00
2,C1-S2-C3-C4 69°; C7-C8-C9-C10 -134°,0.68
3,C1-S2-C3-C4 62°; C7-C8-C9-C10 -123°,0.81
4,C1-S2-C3-C4 -141°; C7-C8-C9-C10 27°,1.36

**CSc1ccccc1C(N)=O**

conformer,shape,energy above the lowest (kcal/mol)
1,C1-S2-C3-C4 116°; C7-C8-C9-N10 147°; C8-C9-N10-H19 15°,0.00
2,C1-S2-C3-C4 143°; C7-C8-C9-N10 -49°; C8-C9-N10-H19 -180°,3.31

**CSc1ccccc1CN**

conformer,shape,energy above the lowest (kcal/mol)
1,C1-S2-C3-C4 93°; C7-C8-C9-N10 105°; C8-C9-N10-H20 64°,0.00
2,C1-S2-C3-C4 -97°; C7-C8-C9-N10 93°; C8-C9-N10-H20 -178°,0.58
3,C1-S2-C3-C4 91°; C7-C8-C9-N10 -9°; C8-C9-N10-H20 -71°,1.20